Computed positions (Å) and forces (eV/Å, ±0.009), distorted molecules. Atoms in the order of the SMILES, hydrogens last

# OC[SiH2]OCC1CCC1

Energy above the relaxed shape: 0.327 eV

| atom | x (Å) | y (Å) | z (Å) | Fx (eV/Å) | Fy (eV/Å) | Fz (eV/Å) |
| --- | --- | --- | --- | --- | --- | --- |
| O1 | -0.381 | 2.437 | 2.225 | -1.971 | -1.735 | -0.550 |
| C2 | 0.863 | 2.764 | 1.688 | 0.502 | 0.997 | -1.309 |
| Si3 | 1.833 | 1.230 | 1.259 | -0.051 | 0.187 | -0.033 |
| O4 | 0.746 | 0.327 | 0.413 | 0.115 | 0.601 | 0.244 |
| C5 | 1.025 | -0.986 | -0.007 | 0.348 | -0.449 | 0.238 |
| C6 | -0.115 | -1.525 | -0.808 | -0.541 | -1.278 | -0.046 |
| C7 | -1.546 | -1.533 | -0.143 | 1.295 | 2.019 | -3.327 |
| C8 | -2.095 | -1.187 | -1.621 | 1.099 | 0.423 | 1.536 |
| C9 | -0.656 | -0.709 | -2.002 | -0.644 | -0.927 | 0.811 |
| H10 | -0.795 | 1.713 | 1.665 | 0.846 | 1.405 | 1.036 |
| H11 | 1.350 | 3.394 | 2.429 | 0.255 | -0.050 | 0.031 |
| H12 | 0.744 | 3.424 | 0.774 | 0.174 | -0.606 | 0.723 |
| H13 | 3.038 | 1.567 | 0.471 | 0.002 | -0.094 | -0.091 |
| H14 | 2.245 | 0.522 | 2.476 | 0.070 | -0.202 | 0.124 |
| H15 | 1.241 | -1.622 | 0.861 | -0.265 | 0.001 | 0.035 |
| H16 | 1.932 | -1.012 | -0.599 | 0.326 | 0.167 | -0.370 |
| H17 | 0.151 | -2.559 | -1.147 | -0.191 | 0.733 | 0.283 |
| H18 | -1.892 | -2.397 | 0.285 | -0.713 | -2.005 | 1.123 |
| H19 | -1.603 | -0.683 | 0.502 | -0.318 | 0.447 | 0.451 |
| H20 | -2.872 | -0.453 | -1.681 | -0.451 | 0.398 | -0.026 |
| H21 | -2.414 | -2.077 | -2.120 | 0.015 | -0.549 | -0.394 |
| H22 | -0.510 | 0.334 | -1.812 | -0.103 | 0.670 | 0.061 |
| H23 | -0.286 | -0.959 | -2.974 | 0.204 | -0.152 | -0.548 |

# C=C([SiH3])CO/C=C/c1ccc(N)cc1

Energy above the relaxed shape: 9.314 eV

| atom | x (Å) | y (Å) | z (Å) | Fx (eV/Å) | Fy (eV/Å) | Fz (eV/Å) |
| --- | --- | --- | --- | --- | --- | --- |
| C1 | 0.333 | -2.878 | -4.220 | 2.602 | -19.645 | 9.832 |
| C2 | 0.508 | -2.976 | -2.769 | -1.609 | -2.447 | -4.861 |
| Si3 | 0.712 | -4.654 | -1.929 | 1.128 | 1.564 | 2.404 |
| C4 | 0.126 | -1.855 | -1.922 | -2.726 | 1.524 | -9.984 |
| O5 | 0.880 | -1.790 | -0.980 | 7.153 | 2.576 | 11.845 |
| C6 | 0.639 | -0.818 | 0.047 | 1.007 | 1.900 | -0.665 |
| C7 | -0.128 | 0.361 | 0.017 | 5.576 | -7.972 | 0.153 |
| C8 | -0.225 | 1.301 | 0.946 | 1.022 | 2.293 | 5.283 |
| C9 | 0.810 | 1.534 | 1.959 | -3.191 | 2.055 | 0.385 |
| C10 | 0.399 | 2.633 | 2.854 | 9.578 | -5.138 | 2.018 |
| C11 | -0.707 | 3.253 | 2.920 | -6.688 | 8.454 | -2.741 |
| N12 | -0.787 | 4.509 | 3.673 | 0.043 | -5.011 | -0.907 |
| C13 | -1.525 | 3.284 | 1.711 | -3.643 | -4.815 | 0.160 |
| C14 | -1.477 | 1.956 | 0.976 | 0.915 | 5.977 | -0.603 |
| H15 | 0.298 | -2.066 | -4.430 | -1.081 | 16.945 | -6.169 |
| H16 | 0.526 | -3.902 | -4.757 | -0.581 | 2.771 | 0.434 |
| H17 | -0.335 | -4.932 | -0.736 | 0.989 | 0.234 | -1.577 |
| H18 | 2.126 | -4.385 | -1.096 | -1.707 | -0.961 | -1.234 |
| H19 | 0.666 | -5.571 | -3.055 | 0.184 | -0.660 | 0.040 |
| H20 | 0.231 | -0.971 | -2.607 | -0.759 | 0.200 | 0.329 |
| H21 | -0.817 | -2.003 | -1.629 | -4.457 | -0.229 | 0.723 |
| H22 | 1.474 | -0.774 | 0.746 | -0.326 | -1.001 | 0.039 |
| H23 | -0.681 | 0.398 | -0.745 | -4.802 | 0.596 | -5.890 |
| H24 | 1.759 | 0.953 | 2.087 | -1.099 | 0.939 | -0.362 |
| H25 | 1.202 | 2.983 | 3.696 | -1.726 | -1.114 | -1.995 |
| H26 | -0.015 | 4.584 | 4.227 | 1.817 | 1.166 | 1.759 |
| H27 | -1.399 | 5.219 | 3.470 | -1.315 | 1.484 | -0.507 |
| H28 | -2.631 | 3.789 | 1.545 | 3.246 | -0.672 | 0.843 |
| H29 | -2.065 | 2.049 | 0.014 | 0.448 | -1.011 | 1.245 |

# C=CCC/C(Br)=N/O

Energy above the relaxed shape: 0.658 eV

| atom | x (Å) | y (Å) | z (Å) | Fx (eV/Å) | Fy (eV/Å) | Fz (eV/Å) |
| --- | --- | --- | --- | --- | --- | --- |
| C1 | -1.215 | -0.603 | -1.897 | 2.621 | 1.974 | 0.375 |
| C2 | 0.129 | -0.539 | -1.597 | -2.505 | 1.102 | 0.512 |
| C3 | 0.827 | 0.708 | -1.019 | -2.577 | 0.912 | -0.966 |
| C4 | 1.165 | 0.563 | 0.423 | 3.015 | -0.097 | 1.939 |
| C5 | 0.076 | 0.317 | 1.397 | -1.150 | 2.510 | -1.238 |
| Br6 | -1.215 | 1.730 | 1.552 | 0.002 | -0.079 | -0.069 |
| N7 | -0.004 | -0.717 | 2.049 | -0.984 | -3.547 | 2.193 |
| O8 | -1.173 | -0.923 | 2.886 | 0.693 | 3.324 | -2.044 |
| H9 | -1.741 | 0.356 | -1.853 | -0.191 | -0.546 | -0.073 |
| H10 | -1.687 | -1.457 | -2.312 | -0.287 | -0.635 | -0.020 |
| H11 | 0.654 | -1.454 | -1.552 | 0.871 | -0.823 | -0.195 |
| H12 | 0.125 | 1.644 | -1.057 | 1.102 | -1.691 | -0.452 |
| H13 | 1.724 | 0.926 | -1.591 | 0.095 | 0.094 | 0.043 |
| H14 | 1.723 | 1.482 | 0.801 | -0.708 | -0.903 | -0.603 |
| H15 | 1.904 | -0.274 | 0.591 | -0.752 | 0.646 | -0.255 |
| H16 | -1.014 | -1.745 | 3.265 | 0.754 | -2.240 | 0.852 |

# N#C[C@](O)(CCO)C(=O)O

Energy above the relaxed shape: 9.062 eV

| atom | x (Å) | y (Å) | z (Å) | Fx (eV/Å) | Fy (eV/Å) | Fz (eV/Å) |
| --- | --- | --- | --- | --- | --- | --- |
| N1 | -1.004 | 1.293 | 2.274 | -12.750 | 5.877 | 13.461 |
| C2 | -0.322 | 0.989 | 1.547 | 14.710 | -7.409 | -15.267 |
| C3 | 0.747 | 0.304 | 0.456 | -0.098 | 4.327 | 3.616 |
| O4 | 1.991 | 1.041 | 0.509 | -1.609 | 0.444 | -0.579 |
| C5 | 0.182 | 0.427 | -0.882 | 5.185 | 4.720 | -5.261 |
| C6 | -1.199 | 0.457 | -1.176 | 0.526 | -3.054 | -4.575 |
| O7 | -1.482 | -0.739 | -0.682 | -9.777 | -3.838 | 2.040 |
| C8 | 1.164 | -1.134 | 0.918 | -29.497 | 7.106 | -10.472 |
| O9 | 2.131 | -1.176 | 1.190 | 29.508 | -5.902 | 9.870 |
| O10 | 0.120 | -1.847 | 0.661 | 12.588 | -10.414 | 11.255 |
| H11 | 2.596 | 0.609 | 1.124 | -0.395 | -0.063 | -0.127 |
| H12 | 0.509 | 1.466 | -1.422 | 0.057 | -1.815 | 1.784 |
| H13 | 0.761 | -0.227 | -1.521 | -0.158 | -0.661 | -0.232 |
| H14 | -1.686 | 0.557 | -2.188 | 1.699 | 0.064 | 0.120 |
| H15 | -1.569 | 1.185 | -0.704 | -3.311 | 5.609 | 4.248 |
| H16 | -2.651 | -0.728 | -0.514 | 5.103 | -0.664 | -0.571 |
| H17 | -0.478 | -1.621 | 0.194 | -11.781 | 5.672 | -9.310 |

# CC[C@H](Br)CCc1ccc(Cl)cc1

Energy above the relaxed shape: 1.832 eV

| atom | x (Å) | y (Å) | z (Å) | Fx (eV/Å) | Fy (eV/Å) | Fz (eV/Å) |
| --- | --- | --- | --- | --- | --- | --- |
| C1 | 2.602 | 2.557 | -0.770 | -0.809 | -4.207 | 0.886 |
| C2 | 1.462 | 1.824 | -1.527 | 1.949 | -0.027 | -0.842 |
| C3 | 1.136 | 0.451 | -0.981 | -2.487 | 0.791 | -1.403 |
| Br4 | 2.591 | -0.778 | -1.132 | 0.181 | -0.180 | 0.082 |
| C5 | -0.165 | -0.094 | -1.706 | 0.882 | 2.787 | -0.178 |
| C6 | -0.624 | -1.363 | -1.172 | -3.943 | -1.480 | -0.128 |
| C7 | -1.115 | -1.260 | 0.248 | 1.075 | -0.597 | 1.074 |
| C8 | -0.261 | -1.857 | 1.268 | -7.220 | 4.214 | 0.616 |
| C9 | -0.554 | -1.702 | 2.607 | -1.602 | 1.530 | 0.723 |
| C10 | -1.705 | -0.940 | 2.946 | -1.627 | -0.376 | -1.259 |
| Cl11 | -2.240 | -0.760 | 4.637 | 0.583 | -0.106 | -0.949 |
| C12 | -2.645 | -0.465 | 1.934 | 4.293 | -1.375 | 0.552 |
| C13 | -2.285 | -0.542 | 0.573 | 3.139 | -2.696 | 4.452 |
| H14 | 2.730 | 3.457 | -1.201 | 0.682 | 3.145 | -1.097 |
| H15 | 3.505 | 1.937 | -0.829 | -0.049 | 0.400 | -0.124 |
| H16 | 2.351 | 2.600 | 0.285 | -0.065 | 0.400 | 0.091 |
| H17 | 1.764 | 1.729 | -2.614 | -0.449 | 0.127 | 1.049 |
| H18 | 0.593 | 2.449 | -1.465 | -0.684 | 0.122 | -0.067 |
| H19 | 0.820 | 0.570 | 0.029 | 0.412 | -0.245 | 1.146 |
| H20 | -1.009 | 0.726 | -1.683 | 1.665 | -1.447 | 0.267 |
| H21 | 0.068 | -0.231 | -2.742 | 0.243 | 0.097 | -0.815 |
| H22 | 0.060 | -2.173 | -1.242 | 0.824 | -0.427 | -0.238 |
| H23 | -1.542 | -1.667 | -1.823 | 1.415 | 0.251 | 0.978 |
| H24 | 0.574 | -2.238 | 1.037 | 5.993 | -3.088 | -2.095 |
| H25 | 0.080 | -2.016 | 3.415 | 0.230 | -0.313 | -0.023 |
| H26 | -3.463 | 0.040 | 2.284 | -2.073 | 1.096 | 0.577 |
| H27 | -2.926 | -0.191 | -0.087 | -2.560 | 1.605 | -3.274 |

# N#Cc1ccc([C@H]2C(=O)N[C@@H]2N)cc1

Energy above the relaxed shape: 2.474 eV

| atom | x (Å) | y (Å) | z (Å) | Fx (eV/Å) | Fy (eV/Å) | Fz (eV/Å) |
| --- | --- | --- | --- | --- | --- | --- |
| N1 | 0.938 | -4.258 | -3.413 | 2.330 | -7.506 | -7.465 |
| C2 | 0.685 | -3.536 | -2.645 | -2.033 | 7.379 | 6.687 |
| C3 | 0.479 | -2.446 | -1.767 | 0.409 | 1.178 | 3.716 |
| C4 | 1.435 | -2.218 | -0.667 | -3.413 | 2.278 | -1.296 |
| C5 | 1.186 | -1.147 | 0.286 | -6.093 | -2.211 | -7.586 |
| C6 | 0.031 | -0.298 | 0.176 | 0.444 | -4.840 | -1.783 |
| C7 | -0.181 | 0.680 | 1.207 | -3.190 | 0.930 | 1.086 |
| C8 | 1.023 | 1.373 | 1.805 | -6.974 | 4.593 | -4.399 |
| O9 | 2.000 | 1.058 | 2.244 | 7.576 | -2.803 | 3.924 |
| N10 | 0.545 | 2.653 | 1.384 | -1.323 | -2.230 | 0.120 |
| C11 | -0.668 | 2.013 | 0.618 | 0.613 | 3.028 | 1.411 |
| N12 | -2.008 | 2.513 | 0.964 | 1.344 | -2.531 | 1.241 |
| C13 | -0.981 | -0.704 | -0.816 | 1.955 | 0.696 | 1.132 |
| C14 | -0.742 | -1.711 | -1.753 | 2.929 | 0.440 | 2.161 |
| H15 | 2.338 | -2.745 | -0.696 | 1.089 | -0.723 | 0.321 |
| H16 | 1.880 | -0.995 | 0.890 | 5.651 | 1.562 | 5.548 |
| H17 | -0.958 | 0.373 | 1.996 | 1.193 | 0.078 | -0.981 |
| H18 | 0.991 | 3.548 | 1.331 | 0.212 | 0.221 | -0.083 |
| H19 | -0.461 | 2.173 | -0.430 | -0.340 | -0.380 | -0.317 |
| H20 | -2.252 | 3.407 | 0.641 | 0.112 | 1.221 | -0.689 |
| H21 | -2.100 | 2.505 | 1.988 | -0.035 | 0.033 | -0.721 |
| H22 | -1.905 | -0.156 | -0.827 | -0.269 | 0.086 | -0.105 |
| H23 | -1.419 | -1.954 | -2.466 | -2.185 | -0.501 | -1.923 |

# CCCOC(=O)OCCN

Energy above the relaxed shape: 2.151 eV

| atom | x (Å) | y (Å) | z (Å) | Fx (eV/Å) | Fy (eV/Å) | Fz (eV/Å) |
| --- | --- | --- | --- | --- | --- | --- |
| C1 | -1.225 | 3.366 | 0.488 | 0.007 | 0.016 | 0.008 |
| C2 | -2.078 | 2.496 | -0.423 | 0.002 | -0.011 | -0.001 |
| C3 | -1.260 | 1.512 | -1.223 | -0.006 | 0.022 | 0.011 |
| O4 | -0.634 | 0.616 | -0.286 | -0.051 | 0.076 | -0.056 |
| C5 | 0.173 | -0.283 | -0.842 | -0.190 | 0.189 | 0.106 |
| O6 | 0.400 | -0.402 | -2.018 | 0.046 | -0.044 | 0.016 |
| O7 | 0.692 | -1.031 | 0.131 | -1.175 | 1.501 | -1.222 |
| C8 | 1.578 | -2.070 | -0.322 | -1.217 | 1.225 | -0.252 |
| C9 | 1.826 | -2.568 | 1.006 | 7.300 | -7.226 | -2.623 |
| N10 | 0.909 | -3.455 | 1.553 | -2.660 | 1.026 | 0.898 |
| H11 | -0.690 | 2.758 | 1.215 | 0.001 | 0.000 | -0.007 |
| H12 | -0.489 | 3.927 | -0.089 | -0.006 | -0.006 | 0.001 |
| H13 | -1.839 | 4.082 | 1.032 | -0.005 | 0.001 | 0.002 |
| H14 | -2.817 | 1.946 | 0.161 | -0.004 | 0.000 | -0.002 |
| H15 | -2.630 | 3.116 | -1.131 | 0.004 | 0.003 | -0.007 |
| H16 | -1.873 | 0.929 | -1.908 | -0.006 | -0.005 | -0.003 |
| H17 | -0.481 | 2.010 | -1.801 | -0.006 | 0.001 | -0.001 |
| H18 | 1.032 | -2.736 | -0.987 | 0.082 | -0.149 | 0.196 |
| H19 | 2.409 | -1.619 | -0.862 | 0.141 | -0.141 | 0.298 |
| H20 | 2.567 | -2.086 | 1.559 | 0.312 | 1.643 | 1.332 |
| H21 | 2.758 | -3.557 | 0.604 | -1.630 | 2.364 | 0.745 |
| H22 | 0.247 | -2.759 | 1.868 | -1.297 | -0.716 | 0.668 |
| H23 | 1.212 | -3.965 | 2.370 | 0.357 | 0.230 | -0.108 |

# C=C/C=N\OC(=O)Cc1ccc(C)cc1

Energy above the relaxed shape: 0.689 eV

| atom | x (Å) | y (Å) | z (Å) | Fx (eV/Å) | Fy (eV/Å) | Fz (eV/Å) |
| --- | --- | --- | --- | --- | --- | --- |
| C1 | -0.309 | -0.758 | 3.777 | -1.401 | 0.486 | -2.029 |
| C2 | -0.963 | -0.506 | 2.592 | 4.052 | -1.282 | 0.988 |
| C3 | -2.283 | -0.084 | 2.585 | -2.844 | 1.253 | -1.281 |
| N4 | -3.018 | 0.229 | 1.547 | 0.619 | -0.418 | 0.698 |
| O5 | -2.280 | -0.044 | 0.357 | 0.664 | -0.158 | 1.000 |
| C6 | -2.750 | 0.607 | -0.724 | 0.134 | -1.584 | -0.284 |
| O7 | -3.730 | 1.265 | -0.707 | -0.758 | 1.204 | -0.521 |
| C8 | -1.938 | 0.146 | -1.940 | -0.933 | 0.515 | -0.251 |
| C9 | -0.479 | 0.083 | -1.681 | 0.205 | 2.790 | -0.595 |
| C10 | 0.189 | -1.059 | -1.462 | 1.412 | -2.110 | 1.271 |
| C11 | 1.561 | -1.066 | -1.069 | -2.161 | -2.169 | -1.066 |
| C12 | 2.225 | 0.099 | -1.055 | 4.010 | 1.021 | 1.118 |
| C13 | 3.747 | 0.068 | -0.726 | -1.132 | 0.590 | 0.729 |
| C14 | 1.631 | 1.328 | -1.267 | -3.310 | -1.085 | -1.373 |
| C15 | 0.252 | 1.308 | -1.647 | 1.264 | 0.048 | 1.054 |
| H16 | 0.696 | -1.086 | 3.848 | 0.695 | -0.160 | -0.164 |
| H17 | -0.846 | -0.614 | 4.672 | -0.447 | 0.046 | 1.043 |
| H18 | -0.371 | -0.619 | 1.665 | -0.775 | 0.104 | 0.486 |
| H19 | -2.829 | 0.089 | 3.510 | 0.193 | -0.132 | -0.048 |
| H20 | -2.325 | -0.835 | -2.250 | 0.004 | 0.267 | 0.195 |
| H21 | -2.199 | 0.873 | -2.720 | 0.212 | -0.294 | 0.075 |
| H22 | -0.340 | -2.008 | -1.442 | -0.024 | 0.101 | -0.166 |
| H23 | 2.036 | -2.057 | -0.908 | -0.190 | 1.019 | -0.001 |
| H24 | 4.036 | 0.912 | -0.079 | -0.273 | -0.344 | -0.055 |
| H25 | 4.013 | -0.857 | -0.230 | 0.020 | -0.145 | 0.123 |
| H26 | 4.367 | 0.168 | -1.585 | 0.268 | -0.045 | -0.937 |
| H27 | 2.160 | 2.237 | -1.269 | 0.616 | 0.826 | 0.168 |
| H28 | -0.237 | 2.274 | -1.777 | -0.122 | -0.345 | -0.179 |